## Computed bonds broken and formed (gas phase, 298.15 K, bond dissociation enthalpies in kJ/mol, ±2 kJ/mol)

CCCC(F)C(=O)O + N -> CCCC(N)F + O=CO: ΔH 11.7 kJ/mol
  broken: C-C in CCCC(F)C(=O)O 375.2, N-H in N 448.6
  formed: C-N in CCCC(N)F 400.5, C-H in O=CO 411.6

COC(=O)CC(F)S + N -> NS + COC(=O)CCF: ΔH 66.4 kJ/mol
  broken: S-C in COC(=O)CC(F)S 315.8, N-H in N 448.6
  formed: S-N in NS 278.6, C-H in COC(=O)CCF 419.4

COC(F)CC(C)=O + CCl -> COC + CC(=O)CC(F)Cl: ΔH 43.6 kJ/mol
  broken: O-C in COC(F)CC(C)=O 400.0, C-Cl in CCl 349.7
  formed: O-C in COC 349.5, C-Cl in CC(=O)CC(F)Cl 356.6

COCC(C)F + ClCl -> COCC(C)(F)Cl + Cl: ΔH -134.1 kJ/mol
  broken: C-H in COCC(C)F 411.8, Cl-Cl in ClCl 242.0
  formed: C-Cl in COCC(C)(F)Cl 356.8, H-Cl in Cl 431.1